Conformers, computed (isolated molecules, atoms numbered as in the SMILES, hydrogens last, from a machine-learned potential, ±0.4 kJ/mol)

C#CO/N=C/OB(O)Nc1ccccc1:

conformer: shape | energy above the lowest (kJ/mol)
- 1: C2-O3-N4-C5 -175°; N4-C5-O6-B7 1°; C5-O6-B7-O8 -1°; O6-B7-O8-H18 0°; O6-B7-N9-C10 -179°; hydrogen bond O8-H···N4 1.93 Å | 0.0
- 2: C2-O3-N4-C5 180°; N4-C5-O6-B7 1°; C5-O6-B7-O8 179°; O6-B7-O8-H18 0°; O6-B7-N9-C10 180°; hydrogen bond N9-H···N4 2.05 Å | 5.6
- 3: C2-O3-N4-C5 177°; N4-C5-O6-B7 5°; C5-O6-B7-O8 -176°; O6-B7-O8-H18 176°; O6-B7-N9-C10 -180°; hydrogen bond N9-H···N4 2.07 Å | 10.0
- 4: C2-O3-N4-C5 -180°; N4-C5-O6-B7 -178°; C5-O6-B7-O8 -1°; O6-B7-O8-H18 175°; O6-B7-N9-C10 -178° | 13.8
- 5: C2-O3-N4-C5 176°; N4-C5-O6-B7 179°; C5-O6-B7-O8 -1°; O6-B7-O8-H18 178°; O6-B7-N9-C10 -1° | 22.3

C#CO/N=C\OB(O)Nc1ccccc1:

- 1: C2-O3-N4-C5 179°; N4-C5-O6-B7 178°; C5-O6-B7-O8 0°; O6-B7-O8-H18 -175°; O6-B7-N9-C10 178° | 0.0
- 2: C2-O3-N4-C5 -180°; N4-C5-O6-B7 180°; C5-O6-B7-O8 0°; O6-B7-O8-H18 180°; O6-B7-N9-C10 0° | 5.8
- 3: C2-O3-N4-C5 -179°; N4-C5-O6-B7 52°; C5-O6-B7-O8 16°; O6-B7-O8-H18 -16°; O6-B7-N9-C10 -180° | 8.4
- 4: C2-O3-N4-C5 -179°; N4-C5-O6-B7 -59°; C5-O6-B7-O8 -7°; O6-B7-O8-H18 18°; O6-B7-N9-C10 1° | 11.2